**Calculated bonds broken and formed (gas phase, 298.15 K, bond dissociation enthalpies in kJ/mol, ±2 kJ/mol)**

NC(=O)C1CC(Br)CO1 + CCl -> CBr + NC(=O)C1CC(Cl)CO1: ΔH -3 kJ/mol
  broken: Br-C in NC(=O)C1CC(Br)CO1 289, C-Cl in CCl 350
  formed: Br-C in CBr 294, C-Cl in NC(=O)C1CC(Cl)CO1 348

NC(=O)C1CC(F)CO1 + Cl -> FC1COC(Cl)C1 + NC=O: ΔH 44 kJ/mol
  broken: C-C in NC(=O)C1CC(F)CO1 354, Cl-H in Cl 431
  formed: C-Cl in FC1COC(Cl)C1 348, C-H in NC=O 393

NC(=O)C1CC([N+](=O)[O-])CO1 + CCl -> C + NC(=O)C1(Cl)CC([N+](=O)[O-])CO1: ΔH -25 kJ/mol
  broken: H-C in NC(=O)C1CC([N+](=O)[O-])CO1 368, C-Cl in CCl 350
  formed: H-C in C 438, C-Cl in NC(=O)C1(Cl)CC([N+](=O)[O-])CO1 305